Proton affinities (computed, isolated molecules, 298.15 K, from a machine-learned potential, ±1.9 kJ/mol)

COC(C)CC1CC1:

| ion formed | atom | proton affinity (kJ/mol) |
| --- | --- | --- |
| C[OH+]C(C)CC1CC1 | O | 851.4 |

CC(=O)CC=NCC=O:

| ion formed | atom | proton affinity (kJ/mol) |
| --- | --- | --- |
| CC(=O)CC=[NH+]CC=O | N | 946.7 |

SC1CN(Br)CCO1:

| ion formed | atom | proton affinity (kJ/mol) |
| --- | --- | --- |
| SC1C[NH+](Br)CCO1 | N | 882.8 |
| [SH2+]C1CN(Br)CCO1 | S | 805.2 |
| SC1CN(Br)CC[OH+]1 | O | 793.3 |

CC(=O)C=[O+][O-]:

| ion formed | atom | proton affinity (kJ/mol) |
| --- | --- | --- |
| CC(=[OH+])C=[O+][O-] | O | 772.7 |